Bonds broken and formed, calculated (isolated molecules, 298.15 K, bond dissociation enthalpies in kJ/mol, ±2 kJ/mol)

Cc1nc(Br)co1 + chlorine (ClCl) → Clc1nc(Br)co1 + chloromethane (CCl)
Broken: C-C in Cc1nc(Br)co1 479.8, Cl-Cl in chlorine (ClCl) 242.0
Formed: C-Cl in Clc1nc(Br)co1 416.8, C-Cl in chloromethane (CCl) 349.7
ΔH = 721.8 - 766.5 = -44.7 kJ/mol

Cc1nc(C(C)C)co1 + water (O) → methanol (CO) + CCc1coc(C)n1
Broken: C-C in Cc1nc(C(C)C)co1 325.1, O-H in water (O) 496.4
Formed: C-O in methanol (CO) 384.1, C-H in CCc1coc(C)n1 368.9
ΔH = 821.5 - 753.0 = 68.5 kJ/mol